Electron affinities of radicals, calculated (gas phase, 298.15 K, machine-learned potential, ±0.5 kcal/mol)

{"radical": "[O]CC(CO)CC1CCC1", "anion": "[O-]CC(CO)CC1CCC1", "electron_affinity_kcal_per_mol": 60.3}
{"radical": "[NH]Cc1cnc(C=O)nc1", "anion": "[NH-]Cc1cnc(C=O)nc1", "electron_affinity_kcal_per_mol": 40.5}